Vibrations of CCO[C@]1([Si](C)(C)C)C[C@](F)(C(F)(F)F)C[C@@H](OCN)S1, C12H23F4NO2SSi (computed, isolated molecules, harmonic)

Frequencies (harmonic, cm-1): 28, 34, 45, 47, 61, 71, 76, 78, 110, 121, 124, 131, 143, 156, 169, 180, 187, 195, 224, 227, 240, 245, 256, 267, 272, 285, 297, 318, 331, 338, 359, 373, 405, 437, 456, 514, 537, 570, 581, 602, 628, 638, 667, 687, 691, 702, 709, 765, 772, 783, 798, 829, 832, 862, 865, 870, 913, 938, 946, 948, 1002, 1010, 1069, 1076, 1090, 1120, 1132, 1138, 1165, 1186, 1189, 1200, 1209, 1218, 1258, 1260, 1289, 1292, 1296, 1298, 1305, 1309, 1327, 1377, 1394, 1399, 1402, 1408, 1430, 1445, 1455, 1458, 1461, 1465, 1468, 1476, 1478, 1491, 1493, 1507, 1531, 1532, 1680, 3007, 3029, 3029, 3031, 3031, 3048, 3052, 3053, 3061, 3065, 3085, 3108, 3109, 3111, 3118, 3119, 3122, 3125, 3128, 3130, 3134, 3528, 3615
Zero-point energy: 9.582 eV
Entropy at 298.15 K (vibrations below 60 cm^-1 counted as 60): 717.9 J/(mol K)
Rotational constants (GHz): 0.276, 0.232, 0.178